Conformers (computed, isolated molecules, atoms numbered as in the SMILES, hydrogens last, machine-learned potential, ±0.1 kcal/mol)

C#C[C@@H]1C[C@H](/C=N/O)C[C@@H]1N(C)CCC:

| conformer | shape | energy above the lowest (kcal/mol) |
| --- | --- | --- |
| 1 | C4-C5-C6-N7 122°; C6-N7-O8-H22 180°; C9-C10-N11-C12 -175°; C10-N11-C13-C14 -172°; N11-C13-C14-C15 54° | 0.00 |
| 2 | C4-C5-C6-N7 123°; C6-N7-O8-H22 -179°; C9-C10-N11-C12 61°; C10-N11-C13-C14 173°; N11-C13-C14-C15 -170° | 0.29 |
| 3 | C4-C5-C6-N7 123°; C6-N7-O8-H22 180°; C9-C10-N11-C12 -178°; C10-N11-C13-C14 61°; N11-C13-C14-C15 180° | 0.61 |
| 4 | C4-C5-C6-N7 124°; C6-N7-O8-H22 180°; C9-C10-N11-C12 -173°; C10-N11-C13-C14 -101°; N11-C13-C14-C15 -61° | 1.38 |
| 5 | C4-C5-C6-N7 -130°; C6-N7-O8-H22 -178°; C9-C10-N11-C12 -176°; C10-N11-C13-C14 -170°; N11-C13-C14-C15 54° | 1.54 |

C#C[C@@H]1C[C@@H](/C=N/c2[nH]ccc2OC)[C@@H](C(N)=O)S1:

| conformer | shape | energy above the lowest (kcal/mol) |
| --- | --- | --- |
| 1 | C4-C5-C6-N7 -1°; C6-N7-C8-N9 179°; C11-C12-O13-C14 0°; C5-C15-C16-N17 105°; C15-C16-N17-H33 -174° | 0.00 |
| 2 | C4-C5-C6-N7 -1°; C6-N7-C8-N9 -180°; C11-C12-O13-C14 5°; C5-C15-C16-N17 94°; C15-C16-N17-H33 176° | 1.05 |
| 3 | C4-C5-C6-N7 -168°; C6-N7-C8-N9 178°; C11-C12-O13-C14 -2°; C5-C15-C16-N17 -157°; C15-C16-N17-H33 -9° | 2.63 |